# Calculated vibrations of CC(=O)C[C@H]1C[C@H]1/C=C/c1ccccc1, C14H16O (gas phase, harmonic)

Frequencies (harmonic, cm-1): 19, 27, 41, 64, 89, 112, 143, 162, 207, 248, 301, 340, 352, 402, 410, 456, 484, 488, 545, 612, 627, 643, 705, 756, 793, 813, 826, 844, 854, 855, 867, 908, 931, 952, 982, 988, 991, 1005, 1017, 1038, 1050, 1066, 1073, 1102, 1110, 1135, 1156, 1172, 1195, 1201, 1223, 1235, 1265, 1304, 1334, 1344, 1347, 1363, 1393, 1413, 1435, 1457, 1475, 1483, 1486, 1502, 1532, 1625, 1650, 1702, 1776, 3030, 3036, 3079, 3108, 3141, 3146, 3151, 3161, 3165, 3171, 3179, 3186, 3188, 3197, 3208, 3232
Zero-point energy: 7.121 eV
Entropy at 298.15 K (vibrations below 60 cm^-1 counted as 60): 507.1 J/(mol K)
Rotational constants (GHz): 1.017, 0.349, 0.293